Vibrations, calculated (gas phase, harmonic):

O=C(Oc1nccc2ccccc12)c1cccc2c1CC[C@@H]2Br, C19H14BrNO2:

Harmonic vibrations (cm^-1): 11, 20, 38, 44, 61, 94, 122, 134, 167, 183, 206, 218, 259, 293, 299, 309, 389, 427, 447, 468, 472, 486, 509, 523, 549, 568, 583, 594, 616, 632, 665, 681, 727, 758, 760, 766, 785, 805, 815, 836, 837, 862, 878, 888, 903, 936, 947, 955, 976, 984, 1000, 1005, 1022, 1036, 1051, 1069, 1085, 1101, 1141, 1159, 1161, 1177, 1182, 1191, 1217, 1223, 1225, 1260, 1267, 1286, 1296, 1304, 1318, 1347, 1362, 1368, 1400, 1420, 1457, 1471, 1487, 1490, 1494, 1511, 1540, 1619, 1634, 1637, 1647, 1679, 1792, 3045, 3054, 3132, 3139, 3143, 3182, 3185, 3189, 3193, 3202, 3203, 3206, 3212, 3223
Zero-point energy: 747.2 kJ/mol
Entropy at 298.15 K (vibrations below 60 cm^-1 counted as 60): 585.5 J/(mol K)
Rotational constants (GHz): 0.496, 0.091, 0.086

O=C(Oc1ncccc1C(F)F)c1cccc(CCO)n1, C14H12F2N2O3:

Harmonic vibrations (cm^-1): 19, 22, 39, 47, 54, 73, 96, 130, 148, 162, 190, 201, 234, 269, 314, 323, 328, 379, 426, 445, 470, 481, 520, 523, 556, 574, 602, 615, 661, 682, 686, 741, 754, 767, 804, 831, 840, 855, 877, 897, 910, 939, 979, 991, 1005, 1017, 1022, 1074, 1077, 1090, 1094, 1098, 1107, 1129, 1149, 1172, 1207, 1216, 1230, 1262, 1271, 1284, 1300, 1309, 1338, 1378, 1393, 1397, 1417, 1460, 1469, 1479, 1484, 1496, 1501, 1519, 1622, 1632, 1644, 1651, 1816, 2996, 3040, 3092, 3098, 3107, 3189, 3193, 3207, 3212, 3225, 3227, 3650
Zero-point energy: 649.0 kJ/mol
Entropy at 298.15 K (vibrations below 60 cm^-1 counted as 60): 580.0 J/(mol K)
Rotational constants (GHz): 0.517, 0.212, 0.174

O=C(Oc1ncccn1)[C@@H]1NCC[C@@H]2CCS[C@@H]3[C@@H](F)CCC[C@@]231, C17H22FN3O2S:

Harmonic vibrations (cm^-1): 24, 37, 45, 87, 92, 106, 122, 138, 152, 167, 209, 234, 236, 250, 278, 292, 312, 314, 337, 357, 373, 416, 417, 422, 441, 460, 481, 493, 518, 524, 547, 572, 624, 641, 662, 692, 711, 745, 778, 779, 801, 814, 836, 839, 858, 878, 890, 895, 917, 936, 952, 968, 988, 998, 1003, 1009, 1011, 1020, 1033, 1051, 1074, 1080, 1092, 1095, 1100, 1117, 1123, 1134, 1142, 1157, 1158, 1186, 1190, 1213, 1219, 1229, 1246, 1250, 1263, 1276, 1306, 1311, 1314, 1323, 1324, 1333, 1335, 1349, 1371, 1376, 1383, 1390, 1395, 1404, 1408, 1415, 1421, 1449, 1472, 1472, 1482, 1495, 1496, 1500, 1502, 1513, 1524, 1618, 1622, 1816, 2989, 2994, 3018, 3023, 3027, 3031, 3036, 3043, 3047, 3079, 3082, 3083, 3090, 3096, 3100, 3102, 3118, 3126, 3185, 3188, 3226, 3534
Zero-point energy: 1007.6 kJ/mol
Entropy at 298.15 K (vibrations below 60 cm^-1 counted as 60): 603.6 J/(mol K)
Rotational constants (GHz): 0.343, 0.189, 0.165

O=C(Oc1ncccn1)[C@@H]1NCC[C@@H]2CCS[C@H]3[C@@H](F)CCC[C@]213, C17H22FN3O2S:

Harmonic vibrations (cm^-1): 15, 34, 45, 67, 80, 98, 128, 144, 149, 172, 198, 217, 221, 248, 252, 285, 308, 329, 339, 356, 396, 407, 416, 426, 454, 458, 498, 510, 520, 527, 560, 567, 614, 642, 651, 695, 715, 732, 741, 788, 813, 823, 845, 851, 868, 871, 888, 900, 912, 917, 939, 966, 974, 1002, 1005, 1011, 1012, 1014, 1026, 1055, 1066, 1076, 1096, 1099, 1105, 1118, 1119, 1134, 1158, 1163, 1176, 1179, 1197, 1204, 1218, 1235, 1238, 1249, 1258, 1278, 1306, 1310, 1313, 1319, 1328, 1333, 1350, 1355, 1378, 1383, 1390, 1396, 1399, 1401, 1402, 1422, 1426, 1451, 1474, 1481, 1486, 1490, 1494, 1497, 1500, 1513, 1522, 1618, 1625, 1816, 2939, 2944, 2995, 3026, 3033, 3043, 3056, 3059, 3064, 3086, 3088, 3095, 3098, 3103, 3104, 3112, 3119, 3135, 3188, 3191, 3229, 3542
Zero-point energy: 1007.8 kJ/mol
Entropy at 298.15 K (vibrations below 60 cm^-1 counted as 60): 608.9 J/(mol K)
Rotational constants (GHz): 0.450, 0.150, 0.131

O=C(Oc1ncccn1)[C@@H]1NCC[C@@H]2CCS[C@H]3[C@H](F)CCC[C@@]213, C17H22FN3O2S:

Harmonic vibrations (cm^-1): 23, 29, 47, 62, 89, 108, 120, 132, 147, 158, 183, 217, 224, 243, 250, 288, 300, 317, 340, 362, 389, 408, 416, 435, 448, 456, 485, 513, 519, 525, 546, 587, 616, 642, 652, 677, 695, 721, 743, 780, 806, 815, 828, 835, 862, 881, 897, 906, 908, 922, 936, 981, 987, 1005, 1005, 1008, 1011, 1013, 1028, 1033, 1068, 1092, 1096, 1100, 1115, 1118, 1130, 1145, 1147, 1171, 1179, 1188, 1199, 1200, 1219, 1226, 1238, 1254, 1279, 1293, 1296, 1307, 1312, 1316, 1328, 1339, 1346, 1353, 1354, 1372, 1385, 1391, 1394, 1403, 1408, 1427, 1446, 1453, 1474, 1483, 1489, 1491, 1499, 1503, 1509, 1513, 1520, 1618, 1625, 1816, 2993, 3013, 3018, 3019, 3031, 3035, 3040, 3057, 3057, 3063, 3075, 3080, 3090, 3092, 3098, 3111, 3133, 3146, 3187, 3190, 3228, 3548
Zero-point energy: 1007.8 kJ/mol
Entropy at 298.15 K (vibrations below 60 cm^-1 counted as 60): 610.8 J/(mol K)
Rotational constants (GHz): 0.380, 0.170, 0.149

O=C(Oc1nccnc1C(F)F)O[C@@]1(NO)CCC[C@@H]2OCC[C@@H]21, C14H17F2N3O5:

Harmonic vibrations (cm^-1): 20, 29, 38, 51, 57, 83, 96, 103, 116, 137, 152, 170, 201, 214, 232, 255, 282, 296, 310, 313, 331, 347, 385, 388, 425, 478, 484, 519, 546, 566, 579, 604, 627, 635, 668, 685, 733, 767, 771, 782, 794, 818, 850, 868, 874, 885, 898, 902, 924, 929, 950, 971, 994, 996, 1024, 1036, 1064, 1067, 1086, 1096, 1105, 1123, 1128, 1132, 1134, 1191, 1194, 1208, 1209, 1224, 1237, 1257, 1277, 1295, 1303, 1306, 1314, 1323, 1336, 1351, 1355, 1372, 1380, 1384, 1386, 1398, 1402, 1408, 1417, 1466, 1484, 1490, 1496, 1509, 1516, 1517, 1527, 1597, 1626, 1811, 2987, 2996, 3060, 3068, 3074, 3076, 3098, 3103, 3108, 3115, 3120, 3128, 3131, 3192, 3208, 3505, 3829
Zero-point energy: 846.3 kJ/mol
Entropy at 298.15 K (vibrations below 60 cm^-1 counted as 60): 632.0 J/(mol K)
Rotational constants (GHz): 0.514, 0.142, 0.119